## Computed heats of reaction (isolated molecules, 298.15 K, from a machine-learned potential, ±0.03 eV)

| reaction | ΔH (eV) | Gibbs energy of reaction (eV) |
| --- | --- | --- |
| O=CCOc1cccc(Cl)c1 + hydrogen peroxide (OO) → O=C(O)COc1cccc(Cl)c1 + water (O) | -3.792 | -3.700 |
| O=CCOc1cccc(Cl)c1 + chlorine (ClCl) → O=CC(Cl)Oc1cccc(Cl)c1 + hydrogen chloride (Cl) | -1.267 | -1.219 |
| O=CCOc1cccc(F)c1 + chlorine (ClCl) → O=CCOc1cccc(F)c1Cl + hydrogen chloride (Cl) | -1.080 | -1.073 |
| O=CCOc1cccc(F)c1 + nitric acid (O[N+](=O)[O-]) → O=CCOc1cc(F)ccc1[N+](=O)[O-] + water (O) | -1.016 | -0.960 |
| O=CCOc1cccc([N+](=O)[O-])c1 + hydroxylamine (NO) → O=[N+]([O-])c1cccc(OCC=NO)c1 + water (O) | -0.615 | -0.504 |
| O=CCOc1cccc([N+](=O)[O-])c1 + hydrogen peroxide (OO) → O=C(O)COc1cccc([N+](=O)[O-])c1 + water (O) | -3.816 | -3.720 |
| O=Cc1cccc(OCC(=O)O)c1 + hydrogen ([H][H]) → O=C(O)COc1cccc(CO)c1 | -0.594 | -0.236 |
| O=Cc1cccc(OCC(=O)O)c1 + methanol (CO) → COC(O)c1cccc(OCC(=O)O)c1 | -0.340 | 0.214 |
| O=Cc1cccc(OCC(F)(F)F)c1 + chlorine (ClCl) → O=Cc1cccc(OCC(F)(F)F)c1Cl + hydrogen chloride (Cl) | -1.039 | -1.014 |
| O=Cc1cccc(OCC(F)(F)F)c1 + hydrogen ([H][H]) → OCc1cccc(OCC(F)(F)F)c1 | -0.597 | -0.238 |
| O=Cc1cccc(OCC2CC2)c1 + hydrogen ([H][H]) → OCc1cccc(OCC2CC2)c1 | -0.574 | -0.216 |
| O=Cc1cccc(OCC2CC2)c1 + chlorine (ClCl) → O=Cc1cc(Cl)cc(OCC2CC2)c1 + hydrogen chloride (Cl) | -1.247 | -1.223 |
| O=Cc1cccc(OCCc2ccccc2)c1 + hydrogen cyanide (C#N) → N#CC(O)c1cccc(OCCc2ccccc2)c1 | -0.485 | 0.038 |
| O=Cc1cccc(OCCc2ccccc2)c1 + methanol (CO) → COC(O)c1cccc(OCCc2ccccc2)c1 | -0.304 | 0.251 |
| O=Cc1cccc(OCCl)c1 + hydrogen cyanide (C#N) → N#CC(O)c1cccc(OCCl)c1 | -0.347 | 0.119 |
| O=Cc1cccc(OCCl)c1 + chlorine (ClCl) → O=Cc1cccc(OCCl)c1Cl + hydrogen chloride (Cl) | -1.005 | -0.990 |